Computed geometry (isolated molecules, Å, at the energy minimum)

38
C9H21FN2O2S2Si
H 0.292 1.194 1.178
H -3.332 -2.277 0.563
C -1.362 -1.052 1.133
H -1.079 -0.359 -3.196
H 1.578 -2.884 -1.410
C -1.559 -1.185 2.642
H 2.750 -0.082 -1.185
F 2.005 0.243 -3.003
C 2.838 2.403 -1.367
H -0.110 -3.144 -1.851
O 1.647 1.631 -1.245
H -0.507 1.817 -2.696
C 0.784 0.252 1.418
H 2.605 3.403 -1.015
H -2.107 -0.442 -1.787
H -0.362 2.306 -0.640
C 0.104 -0.912 0.689
H -1.907 -0.183 0.760
H -1.089 -2.101 3.003
N -1.302 1.439 -2.195
S 0.815 0.057 3.218
Si 0.279 -0.782 -1.211
H 3.167 2.443 -2.404
C 1.813 0.306 -1.606
C 0.723 -2.446 -1.929
H -2.628 -1.249 2.858
H -1.401 0.926 3.028
H 0.986 -2.338 -2.982
H 3.629 1.973 -0.748
H -1.921 2.758 -0.850
N -1.294 1.965 -0.857
H -0.987 0.565 5.259
C -1.172 -0.021 -2.159
O -1.319 -0.191 4.769
S -2.044 -2.531 0.304
C -0.993 -0.015 3.414
H 0.633 -1.830 0.975
H 1.828 0.345 1.125

Structure: CO[C@H](F)[Si@](C)(CNN)[C@H]1CS[C@H](O)C[C@@H]1S

30
C9H16FNO2S
C 0.205 0.204 -0.172
H 0.416 -0.195 -1.165
C 1.855 2.314 -0.727
H -0.441 1.917 -2.259
H 0.058 0.194 2.367
H 2.306 -3.116 0.139
O -1.473 -1.811 -1.079
H 2.120 1.906 -1.704
C -1.947 -2.815 1.029
H -1.831 0.699 -0.605
O 0.971 -1.850 0.954
S 1.725 0.972 0.474
H 0.785 3.925 -1.622
H -0.596 -1.269 2.680
H -1.224 -3.344 1.649
C 1.618 -2.351 -0.210
N -0.591 -0.503 2.019
H -1.133 1.640 0.707
H 0.911 -2.798 -0.911
C -0.617 2.335 -1.264
C -0.931 1.218 -0.276
H 2.185 -1.565 -0.711
C 0.600 3.147 -0.877
H -1.469 3.010 -1.344
C -1.243 -1.853 0.110
H -2.615 -2.260 1.687
H 2.677 2.940 -0.385
H -2.520 -3.520 0.436
C -0.145 -0.973 0.742
F 0.343 3.805 0.322

Structure: CO[C@](N)(C(C)=O)[C@H]1CC[C@@H](F)CS1

30
C9H16FNO2S
H 1.944 -0.173 0.773
C -1.316 1.788 2.011
H -1.149 2.365 -0.034
H -0.042 -1.414 1.690
H -1.210 -1.104 -2.640
H -2.266 0.292 -2.394
H -1.846 -0.135 2.729
N 1.580 0.072 -1.717
H 2.521 -2.135 -0.081
H 2.241 -2.587 -1.741
O -0.570 -2.453 -0.724
H -0.678 0.529 -3.134
C 0.057 -0.329 1.761
C -1.338 0.283 1.859
H -0.539 3.571 1.119
C 0.490 -1.873 -0.761
S 1.119 1.980 0.668
F -0.706 2.111 3.224
H 1.389 -0.223 -2.665
C 0.539 -0.326 -0.806
H 1.667 1.082 -1.700
H 1.623 -3.640 -0.447
C 0.925 0.176 0.606
C -1.234 -0.043 -2.388
O -0.745 0.198 -1.082
H 0.599 -0.114 2.682
H -1.923 0.033 0.976
C -0.596 2.508 0.891
H -2.337 2.171 2.070
C 1.802 -2.611 -0.744

Structure: CO[C@](N)(C(C)=O)[C@@H]1CC[C@@H](F)CS1

42
C12H24BNO3S
C -0.272 -2.273 0.441
H 0.772 1.365 -2.195
H -2.315 -2.053 -0.344
H -1.017 2.214 -0.663
H 2.226 -2.727 -0.829
C 2.242 -1.736 -1.290
B -1.646 -0.034 -1.408
C 1.511 4.167 0.083
H 0.494 4.237 1.967
H 2.435 3.752 0.493
H 0.938 -0.082 1.771
H -0.256 -2.745 2.663
H -0.359 -0.906 -2.504
O -1.264 -0.576 -2.592
C -1.583 -2.838 -0.154
H 0.503 -3.038 0.335
H -1.447 -1.537 2.137
H -0.576 4.264 0.567
H -0.660 2.086 1.796
H -2.883 -3.499 1.578
C -0.173 1.645 -0.256
H -1.336 0.146 0.729
H -3.401 0.362 -2.113
H 1.069 1.881 1.502
H 2.506 -1.849 -2.337
O 0.973 -1.115 -1.265
H 1.820 -1.383 1.379
C 0.331 3.811 0.974
N 1.377 -0.556 0.994
H 2.988 -1.118 -0.792
H 1.636 5.246 0.003
O -2.919 0.450 -1.287
H -1.514 -3.479 -1.029
C -0.687 0.172 -0.153
C 0.355 -0.938 0.029
H -1.434 -4.480 1.286
S 1.296 3.572 -1.608
C 0.148 2.301 1.092
C 0.986 1.829 -1.234
C -0.901 -2.434 1.844
H 1.893 1.373 -0.837
C -1.856 -3.478 1.224

Structure: CO[C@](N)(C1CCC1)[C@H](B(O)O)[C@H]1CCCSC1

42
C12H24BNO3S
H 4.557 0.860 -0.786
C -0.086 -2.140 0.371
H 1.496 0.112 1.146
C -2.324 -1.203 0.981
H 3.395 1.584 1.266
H -0.344 -0.424 -1.407
C 0.339 1.238 -0.261
O -2.869 0.022 -1.888
H 0.929 -1.889 0.068
H -0.922 3.257 -1.609
H -1.916 -4.102 1.177
C 2.818 1.716 0.353
H 0.448 2.934 0.864
H -2.917 -0.307 1.170
C 3.502 1.104 -0.890
H -3.733 0.421 -2.023
C -0.302 2.582 -2.198
H 0.460 -2.623 2.399
O -2.715 1.810 -0.374
H -0.938 1.848 -2.698
H 2.532 2.762 0.264
N -0.225 2.189 0.719
H -0.463 -0.394 1.550
H -1.365 -4.227 2.847
C 1.674 0.672 0.229
S -2.465 -2.182 2.493
C -1.419 -3.563 1.986
H 2.004 -0.329 -1.759
H 0.224 3.151 -2.959
H -2.033 2.246 0.171
H 0.559 -3.978 1.279
H -0.331 1.722 1.613
C 2.518 -0.085 -0.831
C -0.720 0.147 -0.552
C -0.037 -3.103 1.553
H -2.791 -1.745 0.156
C -0.871 -0.854 0.644
H 3.359 1.713 -1.778
H -0.551 -2.638 -0.486
B -2.153 0.719 -0.954
H 2.971 -0.989 -0.428
O 0.705 1.965 -1.420

Structure: CO[C@](N)(C1CCC1)[C@H](B(O)O)[C@@H]1CCCSC1

24
C6H10N4O2S2
H 1.284 0.564 2.077
N -1.144 2.546 -0.281
H 2.374 -2.099 -0.918
H 3.750 -0.991 -1.086
H 2.295 -0.741 -2.063
H 1.063 -1.886 1.938
S -1.861 4.002 0.026
H -4.300 3.852 0.390
O -0.008 -3.805 1.048
H -0.527 -4.384 0.486
C -3.403 3.292 0.176
H 0.226 0.847 -1.335
O 2.213 -0.208 -0.048
H 0.075 -0.902 -1.594
C 0.644 -1.705 0.950
S -1.828 -0.070 -0.537
H 0.572 1.557 0.974
N 0.571 0.622 1.363
C -0.058 -0.098 -0.875
N 0.032 -2.616 0.311
N -3.385 2.000 -0.001
C -2.087 1.628 -0.255
C 2.666 -1.061 -1.088
C 0.835 -0.341 0.341

Structure: CO[C@](N)(/C=N/O)CSc1ncsn1